## Bond lengths and angles, calculated (isolated molecules, atoms numbered as in the SMILES, hydrogens last)

### c1ncc2c(n1)CCCC2

| bond | length (Å) |
| --- | --- |
| C1:N2 | 1.334 |
| N2:C3 | 1.332 |
| C3:C4 | 1.391 |
| C4:C5 | 1.395 |
| C5:N6 | 1.340 |
| C5-C7 | 1.502 |
| C7-C8 | 1.523 |
| C8-C9 | 1.524 |
| C9-C10 | 1.524 |
| N6:C1 | 1.328 |
| C10-C4 | 1.506 |

| angle | value (degrees) |
| --- | --- |
| N2-C1-N6 | 127.1 |
| C1-N2-C3 | 115.2 |
| N2-C3-C4 | 123.5 |
| C3-C4-C5 | 115.9 |
| C3-C4-C10 | 121.8 |
| C5-C4-C10 | 122.3 |
| C4-C5-N6 | 121.5 |
| C4-C5-C7 | 121.8 |
| N6-C5-C7 | 116.7 |
| C5-N6-C1 | 116.8 |
| C5-C7-C8 | 112.7 |
| C7-C8-C9 | 110.3 |
| C8-C9-C10 | 109.9 |
| C9-C10-C4 | 111.8 |

### OCc1cccc(/C=N\O)c1

| bond | length (Å) |
| --- | --- |
| O1-C2 | 1.420 |
| C2-C3 | 1.506 |
| C3:C4 | 1.395 |
| C4:C5 | 1.388 |
| C5:C6 | 1.389 |
| C6:C7 | 1.399 |
| C7-C8 | 1.466 |
| C8=N9 | 1.281 |
| N9-O10 | 1.398 |
| C7:C11 | 1.403 |
| C11:C3 | 1.390 |

| angle | value (degrees) |
| --- | --- |
| O1-C2-C3 | 112.9 |
| C2-C3-C4 | 119.9 |
| C2-C3-C11 | 120.2 |
| C4-C3-C11 | 119.9 |
| C3-C4-C5 | 120.0 |
| C4-C5-C6 | 119.9 |
| C5-C6-C7 | 121.0 |
| C6-C7-C8 | 115.8 |
| C6-C7-C11 | 118.5 |
| C8-C7-C11 | 125.7 |
| C7-C8-N9 | 133.1 |
| C8-N9-O10 | 113.5 |
| C7-C11-C3 | 120.6 |

### O/N=C\c1ccc2ccncc2c1

| bond | length (Å) |
| --- | --- |
| O1-N2 | 1.396 |
| N2=C3 | 1.282 |
| C3-C4 | 1.465 |
| C4:C5 | 1.425 |
| C5:C6 | 1.367 |
| C6:C7 | 1.416 |
| C7:C8 | 1.413 |
| C8:C9 | 1.370 |
| C9:N10 | 1.362 |
| N10:C11 | 1.311 |
| C11:C12 | 1.420 |
| C12:C13 | 1.413 |
| C13:C4 | 1.382 |
| C12:C7 | 1.412 |

| angle | value (degrees) |
| --- | --- |
| O1-N2-C3 | 113.4 |
| N2-C3-C4 | 132.8 |
| C3-C4-C5 | 115.5 |
| C3-C4-C13 | 125.9 |
| C5-C4-C13 | 118.6 |
| C4-C5-C6 | 121.9 |
| C5-C6-C7 | 119.9 |
| C6-C7-C8 | 123.9 |
| C6-C7-C12 | 118.6 |
| C8-C7-C12 | 117.5 |
| C7-C8-C9 | 119.3 |
| C8-C9-N10 | 124.0 |
| C9-N10-C11 | 117.1 |
| N10-C11-C12 | 124.4 |

### CCCC(=N)OCF

| bond | length (Å) |
| --- | --- |
| C1-C2 | 1.521 |
| C2-C3 | 1.530 |
| C3-C4 | 1.499 |
| C4=N5 | 1.264 |
| C4-O6 | 1.367 |
| O6-C7 | 1.393 |
| C7-F8 | 1.370 |

| angle | value (degrees) |
| --- | --- |
| C1-C2-C3 | 112.5 |
| C2-C3-C4 | 112.1 |
| C3-C4-N5 | 129.3 |
| C3-C4-O6 | 110.0 |
| N5-C4-O6 | 120.7 |
| C4-O6-C7 | 116.6 |
| O6-C7-F8 | 109.4 |